# Isomers (calculated, gas phase, 298.15 K)

## C14H25N3OSi (±1.2 kJ/mol)

isomer: relative enthalpy (kJ/mol)
- CO[C@H]1C[C@]1(C[Si](C)(C)C)NCc1ccc(N)cn1: 0
- CO[C@H]1C[C@@]1(C[Si](C)(C)C)NCc1ccc(N)cn1: 1

## C9H7F3O2 (±3 kJ/mol)

- O=C(O)Cc1ccc(C(F)(F)F)cc1: 0
- O=C(O)Cc1cccc(C(F)(F)F)c1: 0
- O=C(OCC(F)(F)F)c1ccccc1: 36
- O=CCc1cccc(OC(F)(F)F)c1: 103
- O=Cc1cccc(OCC(F)(F)F)c1: 120
- O/C=C\c1cccc(OC(F)(F)F)c1: 123
- O=CCOc1cccc(C(F)(F)F)c1: 141
- FC(F)(F)Oc1ccc([C@H]2CO2)cc1: 191

## C14H14 (±1 kJ/mol)

- CC#C/C=C\c1cccc(C2CC2)c1: 0
- CC#C/C=C/c1cccc(C2CC2)c1: 2

## C8H11O7P (±3 kJ/mol)

- COC(=O)c1ccc(OP(=O)(OC)OC)o1: 0
- COP(=O)(OC)Oc1ccc(OC(C)=O)o1: 9